Geometry and vibrations, computed (gas phase, Å, at the energy minimum)

**CC(=O)O[C@H]1CCN(c2ccccc2)C1, C12H15NO2**

30
C12H15NO2
C -1.777 -0.548 0.208
H 0.897 -4.567 0.867
H -1.604 -0.953 -0.797
H 0.789 1.280 0.220
H -2.360 -1.276 0.773
C 0.163 -2.564 0.838
C 0.113 2.478 -3.410
C 1.131 -3.532 1.071
C -0.164 1.161 0.738
H -3.206 0.883 -0.645
C -1.298 1.761 -0.085
C -2.458 0.811 0.141
C -0.141 2.638 -1.942
H -1.500 2.796 0.175
H -2.923 1.042 1.099
N -0.530 -0.243 0.888
H 3.137 -3.943 1.730
H -0.802 -2.863 0.457
C 2.388 -3.186 1.553
C 2.663 -1.845 1.802
H -0.084 1.661 1.706
O 0.335 3.490 -1.236
H 0.795 3.252 -3.743
C 0.433 -1.210 1.090
C 1.705 -0.866 1.577
O -0.988 1.691 -1.492
H -0.826 2.544 -3.954
H 0.539 1.495 -3.601
H 1.940 0.166 1.794
H 3.633 -1.552 2.178

Vibrational wavenumbers, cm⁻¹: 26, 51, 60, 74, 92, 140, 164, 179, 234, 245, 314, 360, 418, 424, 449, 472, 518, 610, 624, 643, 654, 704, 717, 761, 821, 826, 881, 885, 892, 927, 951, 973, 986, 990, 1009, 1011, 1024, 1051, 1056, 1074, 1100, 1108, 1135, 1173, 1199, 1209, 1220, 1239, 1256, 1283, 1313, 1324, 1344, 1371, 1376, 1383, 1393, 1410, 1417, 1481, 1483, 1488, 1493, 1519, 1532, 1546, 1624, 1656, 1798, 2987, 3024, 3066, 3068, 3070, 3080, 3127, 3138, 3141, 3179, 3182, 3185, 3202, 3207, 3212
Zero-point energy: 6.883 eV
Entropy at 298.15 K (vibrations below 60 cm^-1 counted as 60): 493.1 J/(mol K)
Rotational constants (GHz): 1.152, 0.328, 0.298

**CC(=O)ON1CC[C@H](C(N)=O)C1, C7H12N2O3**

24
C7H12N2O3
N 0.280 1.900 1.671
H -2.193 0.183 -1.109
O 0.359 -0.615 -1.588
H -1.783 -1.497 -0.698
O -0.627 1.245 3.638
N -0.239 -0.096 -0.395
O 1.921 0.993 -1.285
H 2.689 -1.316 -2.940
H -0.768 -1.038 2.662
H 2.664 0.295 -3.667
H 1.277 -0.815 -3.868
C 0.295 -0.789 0.777
H 0.519 2.794 2.059
H 0.478 1.694 0.704
H 1.321 -0.483 0.963
C -0.339 1.007 2.478
C -2.039 -0.222 1.058
H 0.250 -1.875 0.639
H -2.754 -0.966 1.396
C -0.695 -0.329 1.843
C 1.470 0.089 -1.933
C 2.055 -0.468 -3.195
C -1.655 -0.449 -0.409
H -2.486 0.759 1.201

Vibrational wavenumbers, cm⁻¹: 35, 40, 60, 70, 94, 109, 224, 244, 314, 320, 378, 396, 426, 462, 537, 574, 609, 652, 680, 736, 772, 788, 870, 916, 921, 933, 1007, 1016, 1022, 1058, 1069, 1073, 1113, 1131, 1176, 1196, 1233, 1259, 1270, 1295, 1317, 1335, 1360, 1370, 1402, 1408, 1483, 1488, 1504, 1515, 1536, 1634, 1755, 1817, 3005, 3010, 3067, 3087, 3121, 3124, 3128, 3143, 3146, 3181, 3541, 3708
Zero-point energy: 5.410 eV
Entropy at 298.15 K (vibrations below 60 cm^-1 counted as 60): 464.4 J/(mol K)
Rotational constants (GHz): 1.902, 0.579, 0.487